## Calculated reaction enthalpies from bond strengths (isolated molecules, 298.15 K, bond dissociation enthalpies in kJ/mol, from a machine-learned potential, ±2 kJ/mol)

CC(=O)OC(=O)C=CC(C)O + chloromethane, CCl → CC=CC(=O)OC(C)=O + CC(O)Cl: ΔH -24.8 kJ/mol
  broken: C-C in CC(=O)OC(=O)C=CC(C)O 415.0, C-Cl in chloromethane, CCl 349.7
  formed: C-C in CC=CC(=O)OC(C)=O 436.3, C-Cl in CC(O)Cl 353.2

CC(=O)OC(=O)C=CCO + hydrogen sulfide, S → CC(=O)OS + O=CC=CCO: ΔH 119.1 kJ/mol
  broken: O-C in CC(=O)OC(=O)C=CCO 372.1, S-H in hydrogen sulfide, S 380.5
  formed: O-S in CC(=O)OS 255.4, C-H in O=CC=CCO 378.1

CC(C)(C)C(O)C=CC(=O)[N+](=O)[O-] + hydrogen chloride, Cl → chloromethane, CCl + CC(C)C(O)C=CC(=O)[N+](=O)[O-]: ΔH 40.0 kJ/mol
  broken: C-C in CC(C)(C)C(O)C=CC(=O)[N+](=O)[O-] 362.6, Cl-H in hydrogen chloride, Cl 431.1
  formed: C-Cl in chloromethane, CCl 349.7, C-H in CC(C)C(O)C=CC(=O)[N+](=O)[O-] 404.0

CC(C)C(=O)C=CC(O)B(O)O + chloromethane, CCl → CB(O)O + CC(C)C(=O)C=CC(O)Cl: ΔH -7.7 kJ/mol
  broken: B-C in CC(C)C(=O)C=CC(O)B(O)O 310.7, C-Cl in chloromethane, CCl 349.7
  formed: B-C in CB(O)O 440.7, C-Cl in CC(C)C(=O)C=CC(O)Cl 227.4

CC(O)C=CC(=O)P(C)C + chloromethane, CCl → CC=CC(C)O + CP(C)C(=O)Cl: ΔH -18.2 kJ/mol
  broken: C-C in CC(O)C=CC(=O)P(C)C 374.1, C-Cl in chloromethane, CCl 349.7
  formed: C-C in CC=CC(C)O 425.9, C-Cl in CP(C)C(=O)Cl 316.1